## Calculated electron affinities of radicals (isolated molecules, 298.15 K, ±2 kJ/mol)

| radical | anion | electron affinity (kJ/mol) |
| --- | --- | --- |
| CS[CH]C(=O)NCO | CS[CH-]C(=O)NCO | 195.4 |
| CSCC(=O)[N]CO | CSCC(=O)[N-]CO | 302.1 |
| CSCC(=O)NC[O] | CSCC(=O)NC[O-] | 250.1 |
| CS[CH]C(=O)NC[N+](=O)[O-] | CS[CH-]C(=O)NC[N+](=O)[O-] | 219.9 |
| CSCC(=O)[N]C[N+](=O)[O-] | CSCC(=O)[N-]C[N+](=O)[O-] | 348.3 |
| CS[CH]C(=O)NCc1ccc(C#N)cc1 | CS[CH-]C(=O)NCc1ccc(C#N)cc1 | 209.1 |
| CSCC(=O)[N]Cc1ccc(C#N)cc1 | CSCC(=O)[N-]Cc1ccc(C#N)cc1 | 318.6 |
| CSC[N]C(=O)CBr | CSC[N-]C(=O)CBr | 317.5 |
| CSCNC(=O)[CH]Br | CSCNC(=O)[CH-]Br | 202.3 |
| CSC[N]C(=O)CC#N | CSC[N-]C(=O)CC#N | 337.7 |
| CSCNC(=O)[CH]C#N | CSCNC(=O)[CH-]C#N | 278.3 |
| CSC[N]C(=O)CC(C)(C)C | CSC[N-]C(=O)CC(C)(C)C | 289.5 |
| CSCNC(=O)[CH]C(C)(C)C | CSCNC(=O)[CH-]C(C)(C)C | 176.6 |
| CSC[N]C(=O)CC(C)=O | CSC[N-]C(=O)CC(C)=O | 316.1 |
| CSCNC(=O)[CH]C(C)=O | CSCNC(=O)[CH-]C(C)=O | 288.3 |
| [CH2]C(=O)CC(=O)NCSC | [CH2-]C(=O)CC(=O)NCSC | 257.4 |
| CSC[N]C(=O)CC(C)C | CSC[N-]C(=O)CC(C)C | 287.8 |
| CSCNC(=O)[CH]C(C)C | CSCNC(=O)[CH-]C(C)C | 168.8 |
| CSC[N]C(=O)CC(N)=O | CSC[N-]C(=O)CC(N)=O | 340.2 |
| CSCNC(=O)[CH]C(N)=O | CSCNC(=O)[CH-]C(N)=O | 264.5 |
| CSCNC(=O)CC([NH])=O | CSCNC(=O)CC([NH-])=O | 350.3 |
| CSC[N]C(=O)CC1CC1 | CSC[N-]C(=O)CC1CC1 | 287.0 |
| CSCNC(=O)[CH]C1CC1 | CSCNC(=O)[CH-]C1CC1 | 155.0 |
| CSC[N]C(=O)CC=O | CSC[N-]C(=O)CC=O | 319.9 |
| CSCNC(=O)[CH]C=O | CSCNC(=O)[CH-]C=O | 297.8 |
| CSC[N]C(=O)CCc1ccccc1 | CSC[N-]C(=O)CCc1ccccc1 | 291.1 |
| CSCNC(=O)[CH]Cc1ccccc1 | CSCNC(=O)[CH-]Cc1ccccc1 | 184.5 |